Fish of single atoms of C, H, N and O, C4H3N3O4, calculated:

Start (Å):
C (3.75, 0.03, 0.01); O (1.41, 1.15, 0.02); H (0.17, 1.83, 0.01); C (-0.79, 1.14, -0.01); N (-1.83, 0.32, 0.01); O (-2.84, -0.67, 0.05); H (-3.72, -1.27, -0.02); C (-3.73, -0.01, -0.02); N (-3.59, 1.25, -0.08); O (-2.76, 0.61, -0.02); H (-0.80, -1.17, -0.02); C (0.27, -1.76, -0.05); N (1.39, -1.14, 0.10); O (2.51, -0.48, -0.00)

Relaxed: CHNO2, CHNO, CHN and CO (carbon monoxide)
Energy released: 1358 kcal/mol, ±2%

---

House of single atoms of B and N, B8N8:

Start (Å):
N -3.29 0.04 -0.05
B -1.79 -0.16 -0.13
N -0.08 -0.08 -0.11
B 1.27 -0.02 -0.04
N 2.88 -0.05 -0.09
B 3.26 1.09 0.01
N 3.28 2.70 -0.08
B 3.33 4.17 -0.04
N 2.30 5.32 -0.02
B 1.21 6.33 0.06
N 0.06 7.54 -0.02
B -0.81 6.72 -0.04
N -2.08 5.67 0.02
B -3.11 4.57 -0.14
N -3.35 3.07 0.03
B -3.32 1.63 -0.04

Relaxed: B8N8
Energy released: 421 kcal/mol, ±2%

Relaxed positions (Å):
N (-2.59, 0.74, -0.09); B (-1.41, 0.17, -0.11); N (-0.22, -0.40, -0.13); B (1.02, 0.03, -0.12); N (2.27, 0.46, -0.10); B (2.84, 1.65, -0.07); N (3.41, 2.83, -0.04); B (2.99, 4.08, -0.02); N (2.56, 5.32, 0.01); B (1.38, 5.90, 0.01); N (0.19, 6.47, 0.02); B (-1.05, 6.04, 0.02); N (-2.29, 5.61, 0.01); B (-2.87, 4.42, -0.01); N (-3.44, 3.24, -0.02); B (-3.01, 1.99, -0.05)

---

House of single atoms of Be, Be16:

Start (Å):
Be -3.17 0.01 0.02
Be -1.76 -0.04 0.01
Be -0.23 0.02 -0.08
Be 1.32 -0.00 0.12
Be 2.83 -0.03 0.01
Be 3.28 1.14 -0.08
Be 3.25 2.67 0.01
Be 3.26 4.22 -0.04
Be 2.11 5.35 0.11
Be 1.24 6.26 -0.03
Be 0.17 7.52 0.02
Be -0.93 6.43 0.03
Be -2.01 5.45 -0.01
Be -3.00 4.51 -0.05
Be -3.29 3.01 -0.07
Be -3.17 1.57 -0.00

Relaxed: Be16
Energy released: 5155 kJ/mol, ±2%

Relaxed positions (Å):
Be (-0.40, 0.07, 0.09); Be (-0.34, 0.56, -1.89); Be (0.83, 2.38, -2.18); Be (1.34, 0.92, -0.86); Be (0.81, 1.54, 1.00); Be (1.55, 3.03, -0.28); Be (-0.45, 2.44, -0.73); Be (0.00, 3.58, 1.26); Be (0.10, 4.43, -0.78); Be (1.65, 4.96, 0.57); Be (0.42, 6.51, 0.19); Be (0.46, 5.83, 2.00); Be (-1.15, 5.37, 0.87); Be (-1.79, 3.55, 0.14); Be (-1.19, 1.79, 1.18); Be (-1.96, 1.12, -0.64)

---

House of single atoms of C, Cl and Mg, C7Cl6Mg3:

Start (Å):
Mg (-4.60, 0.06, -0.12); Mg (-2.49, 0.01, 0.02); Cl (-0.21, 0.01, 0.00); C (1.93, -0.03, 0.02); Cl (4.12, -0.05, -0.01); C (4.63, 1.55, -0.10); Cl (4.58, 3.82, 0.01); C (4.63, 5.95, -0.06); Cl (3.29, 7.58, 0.01); C (1.77, 9.03, 0.05); C (0.11, 10.62, -0.03); C (-1.29, 9.47, -0.07); C (-2.82, 7.96, 0.03); Cl (-4.45, 6.41, 0.01); Mg (-4.63, 4.32, 0.02); Cl (-4.60, 2.16, -0.06)

Relaxed: C4Cl3Mg2, CClMg and 2 CCl
Energy released: 652 kcal/mol, ±2%

Relaxed positions (Å):
Mg -2.78 4.07 -0.06
Mg -1.06 1.87 -0.23
Cl 0.80 -1.28 -0.47
C 0.12 0.24 -0.35
Cl 3.56 0.72 -0.17
C 4.97 1.53 -0.05
Cl 5.96 4.68 0.10
C 5.78 6.31 0.16
Cl 2.64 6.57 0.12
C 1.02 6.48 0.11
C -0.19 6.43 0.10
C -1.56 6.37 0.09
C -2.80 6.34 0.08
Cl -6.42 8.00 0.19
Mg -4.91 6.42 0.10
Cl -5.16 4.10 -0.03

Heated to 2200 K, 1.5 ps at each temperature: C6Cl5Mg3 and CCl